Proton affinities (calculated, isolated molecules, 298.15 K, ±1.9 kJ/mol):

C=CC(O)CC=O:

ion formed: atom | proton affinity (kJ/mol)
C=CC([OH2+])CC=O: O | 839
C=CC(O)CC=[OH+]: O | 833

Fc1cnccc1Cl:

Fc1c[nH+]ccc1Cl: N | 893

C=NC(=O)COC(C)=O:

C=[NH+]C(=O)COC(C)=O: N | 876
C=NC(=[OH+])COC(C)=O: O | 845